Conformers of C=C[C@H](OC(=O)CC1CC1)S(C)(=O)=O, calculated (isolated molecules, atoms numbered as in the SMILES, hydrogens last, ±0.1 kcal/mol)

| conformer | shape | ΔE (kcal/mol) |
| --- | --- | --- |
| 1 | C1-C2-C3-O4 -3°; C2-C3-O4-C5 138°; C3-O4-C5-O6 -11°; O4-C5-C7-C8 -74°; C5-C7-C8-C9 90° | 0.00 |
| 2 | C1-C2-C3-O4 -137°; C2-C3-O4-C5 142°; C3-O4-C5-O6 0°; O4-C5-C7-C8 -68°; C5-C7-C8-C9 -78° | 0.42 |
| 3 | C1-C2-C3-O4 -2°; C2-C3-O4-C5 126°; C3-O4-C5-O6 -2°; O4-C5-C7-C8 -106°; C5-C7-C8-C9 30° | 0.70 |
| 4 | C1-C2-C3-O4 2°; C2-C3-O4-C5 138°; C3-O4-C5-O6 3°; O4-C5-C7-C8 -169°; C5-C7-C8-C9 85° | 1.16 |
| 5 | C1-C2-C3-O4 -137°; C2-C3-O4-C5 140°; C3-O4-C5-O6 4°; O4-C5-C7-C8 -161°; C5-C7-C8-C9 87° | 1.17 |